Calculated positions (Å), relaxed molecules. Atoms in the order of the SMILES, hydrogens last

CP(C)c1cccnc1CC#N:

atom x y z
C1 0.774 -0.344 2.641
P2 -0.243 0.609 1.448
C3 -1.812 -0.336 1.579
C4 0.380 -0.036 -0.159
C5 0.948 -1.301 -0.310
C6 1.407 -1.713 -1.552
C7 1.288 -0.836 -2.621
N8 0.749 0.380 -2.512
C9 0.310 0.764 -1.311
C10 -0.291 2.155 -1.282
C11 -1.742 2.109 -1.101
N12 -2.886 2.036 -0.943
H13 1.827 -0.087 2.527
H14 0.653 -1.423 2.555
H15 0.462 -0.048 3.643
H16 -1.653 -1.403 1.419
H17 -2.222 -0.181 2.577
H18 -2.530 0.041 0.853
H19 1.036 -1.964 0.540
H20 1.849 -2.689 -1.691
H21 1.638 -1.113 -3.606
H22 -0.067 2.639 -2.229
H23 0.126 2.742 -0.464

C=C(NC(C)=O)[C@H]1CO1:

atom x y z
C1 0.818 1.935 -0.707
C2 0.739 0.699 -0.204
N3 -0.363 -0.158 -0.249
C4 -1.614 0.123 -0.737
C5 -2.536 -1.072 -0.784
O6 -1.952 1.226 -1.116
C7 1.888 0.102 0.527
C8 1.715 -0.552 1.825
O9 1.895 -1.329 0.634
H10 1.751 2.469 -0.599
H11 -0.015 2.408 -1.194
H12 -0.149 -1.116 -0.021
H13 -2.349 -1.773 0.026
H14 -3.561 -0.720 -0.741
H15 -2.388 -1.592 -1.731
H16 2.851 0.540 0.298
H17 2.546 -0.586 2.518
H18 0.724 -0.603 2.257

CN(/C=C\C#N)CC(F)F:

atom x y z
C1 2.037 0.451 -0.346
N2 0.602 0.488 -0.127
C3 0.101 1.190 0.914
C4 -1.158 1.263 1.419
C5 -2.277 0.496 1.008
N6 -3.195 -0.145 0.702
C7 -0.219 -0.315 -1.003
C8 -0.428 -1.730 -0.506
F9 0.780 -2.341 -0.347
F10 -1.105 -2.420 -1.454
H11 2.252 0.627 -1.400
H12 2.509 1.237 0.238
H13 2.463 -0.509 -0.059
H14 0.845 1.801 1.407
H15 -1.319 1.944 2.238
H16 -1.191 0.149 -1.144
H17 0.273 -0.384 -1.974
H18 -0.971 -1.802 0.433